Enthalpies of homolysis, computed (gas phase, 298.15 K, ±2 kJ/mol):

CC(=O)NCNC(=O)NCCN:

bond	radicals formed	enthalpy of homolysis (kJ/mol)
C-C	[CH2]NC(=O)NCNC(C)=O + [CH2]N	327.3
C-N	[CH2]CNC(=O)NCNC(C)=O + [NH2]	367.6
C-C	[CH3] + NCCNC(=O)NCN[C]=O	373.1
C-N	[CH2]NC(C)=O + [NH]C(=O)NCCN	375.1
C-H	CC(=O)NCNC(=O)NC[CH]N + [H]	381.9
C-H	CC(=O)NCNC(=O)N[CH]CN + [H]	387.5
C-N	CC(=O)NCNC([NH])=O + [CH2]CN	394.5
C-N	CC([NH])=O + [CH2]NC(=O)NCCN	396.9
C-N	CC(=O)NCN[C]=O + [NH]CCN	404.5
C-N	CC(=O)NC[NH] + NCCN[C]=O	407.7
C-H	[CH2]C(=O)NCNC(=O)NCCN + [H]	411.2
C-H	CC(=O)N[CH]NC(=O)NCCN + [H]	411.5
N-H	CC(=O)NCNC(=O)NCC[NH] + [H]	416.6
C-N	C[C]=O + [NH]CNC(=O)NCCN	419.5
N-H	CC(=O)NCNC(=O)[N]CCN + [H]	442.2
N-H	CC(=O)NC[N]C(=O)NCCN + [H]	444.2
N-H	CC(=O)[N]CNC(=O)NCCN + [H]	459.5

CC(=O)NCNC(=O)NCCl:

bond	radicals formed	enthalpy of homolysis (kJ/mol)
C-Cl	[CH2]NC(=O)NCNC(C)=O + [Cl]	332.5
C-C	[CH3] + O=[C]NCNC(=O)NCCl	377.2
C-N	[CH2]NC(C)=O + [NH]C(=O)NCCl	382.0
C-N	CC(=O)NCNC([NH])=O + [CH2]Cl	384.1
C-H	CC(=O)N[CH]NC(=O)NCCl + [H]	390.3
C-N	CC([NH])=O + [CH2]NC(=O)NCCl	399.1
C-H	CC(=O)NCNC(=O)N[CH]Cl + [H]	400.7
C-N	CC(=O)NCN[C]=O + [NH]CCl	403.1
C-H	[CH2]C(=O)NCNC(=O)NCCl + [H]	411.6
C-N	CC(=O)NC[NH] + O=[C]NCCl	417.6
C-N	C[C]=O + [NH]CNC(=O)NCCl	422.1
N-H	CC(=O)NC[N]C(=O)NCCl + [H]	443.3
N-H	CC(=O)NCNC(=O)[N]CCl + [H]	445.5
N-H	CC(=O)[N]CNC(=O)NCCl + [H]	460.0

CC(=O)NCNC(=O)NCN:

bond	radicals formed	enthalpy of homolysis (kJ/mol)
C-N	[CH2]NC(=O)NCNC(C)=O + [NH2]	350.7
C-N	CC(=O)NCNC([NH])=O + [CH2]N	372.7
C-C	[CH3] + NCNC(=O)NCN[C]=O	374.7
C-N	[CH2]NC(C)=O + [NH]C(=O)NCN	376.3
C-H	CC(=O)NCNC(=O)N[CH]N + [H]	389.6
C-N	CC([NH])=O + [CH2]NC(=O)NCN	398.4
C-N	CC(=O)NCN[C]=O + [NH]CN	404.9
C-H	CC(=O)N[CH]NC(=O)NCN + [H]	405.3
C-N	CC(=O)NC[NH] + NCN[C]=O	410.3
C-H	[CH2]C(=O)NCNC(=O)NCN + [H]	411.3
C-N	C[C]=O + [NH]CNC(=O)NCN	420.9
N-H	CC(=O)NCNC(=O)NC[NH] + [H]	428.0
N-H	CC(=O)NCNC(=O)[N]CN + [H]	438.8
N-H	CC(=O)NC[N]C(=O)NCN + [H]	445.2
N-H	CC(=O)[N]CNC(=O)NCN + [H]	460.0